**Proton affinities of CS(=O)(=O)C(=O)CCC=O, computed (isolated molecules, 298.15 K, machine-learned potential, ±0.02 eV)**

| ion formed | atom | proton affinity (eV) |
| --- | --- | --- |
| CS(=O)(=[OH+])C(=O)CCC=O | O | 8.673 |
| CS(=O)(=O)C(=O)CCC=[OH+] | O | 8.613 |
| CS(=O)(=O)C(=[OH+])CCC=O | O | 8.397 |